Computed forces (hartree/bohr, ±0.00018) and positions (bohr), a distorted molecule. Atoms in the order of the SMILES, hydrogens last

C#CCC[C@H](C#N)OC

Energy above the relaxed shape: 0.0143 hartree

C1: force (-0.0406, 0.0370, -0.0150); at (-5.199, 2.208, 1.560)
C2: force (0.0185, -0.0122, 0.0077); at (-3.609, 0.782, 2.265)
C3: force (-0.0018, -0.0285, 0.0116); at (-1.632, -0.927, 3.058)
C4: force (-0.0383, -0.0126, 0.0065); at (-0.526, -2.444, 0.831)
C5: force (0.0295, 0.0377, -0.0255); at (0.567, -0.821, -1.125)
C6: force (-0.0391, 0.0613, 0.1006); at (1.442, -2.280, -3.410)
N7: force (0.0338, -0.0546, -0.0875); at (2.091, -3.344, -5.106)
O8: force (-0.0011, 0.0103, -0.0175); at (2.666, 0.470, 0.020)
C9: force (-0.0003, -0.0488, 0.0061); at (3.673, 2.535, -1.538)
H10: force (0.0173, -0.0166, 0.0052); at (-6.678, 3.557, 1.027)
H11: force (0.0027, 0.0042, 0.0003); at (-0.138, 0.069, 4.035)
H12: force (0.0079, 0.0121, -0.0134); at (-2.450, -2.300, 4.462)
H13: force (0.0003, 0.0045, 0.0029); at (-2.039, -3.562, -0.053)
H14: force (0.0156, -0.0063, 0.0085); at (0.801, -3.826, 1.444)
H15: force (0.0027, -0.0153, 0.0046); at (-0.750, 0.683, -1.815)
H16: force (0.0028, 0.0011, 0.0007); at (4.413, 1.730, -3.289)
H17: force (0.0052, 0.0092, 0.0035); at (5.176, 3.298, -0.426)
H18: force (-0.0153, 0.0177, 0.0009); at (2.229, 3.830, -2.024)